Calculated electron affinities of radicals (gas phase, 298.15 K, ±0.5 kcal/mol)

radical             anion                electron affinity (kcal/mol)
FC1CC([S])(Cl)CCS1  FC1CC([S-])(Cl)CCS1  68.2